**Binding of pairs of molecules, calculated (gas phase, best geometry found, against the relaxed molecules far apart, from a machine-learned potential, ±0.004 eV)**

| pair | binding energy (eV) | closest contact |
| --- | --- | --- |
| [C-]#[N+]CCl with ClC(Cl)Cl (chloroform) | 0.207 | C···H 2.56 Å |
| C=C=CS with CN (methylamine) | 0.258 | H···N 2.07 Å |
| OCBr with ClC(Cl)Cl (chloroform) | 0.217 | H···Cl 2.49 Å |
| COC[C@@H]1C=N1 with c1ccccc1 (benzene) | 0.192 | H···H 2.70 Å |
| C[C@@H](Cl)Br with C#C (acetylene) | 0.121 | H···C 2.77 Å |
| C=COCCCl with Cl (hydrogen chloride) | 0.197 | O···H 1.94 Å |
| COC[SiH2]C with CNC (dimethylamine) | 0.209 | O···H 2.19 Å |
| CCN (ethylamine) with Clc1ccccc1 (chlorobenzene) | 0.142 | H···C 2.77 Å |